## Computed electron affinities of radicals (isolated molecules, 298.15 K, from a machine-learned potential, ±0.5 kcal/mol)

radical: anion | electron affinity (kcal/mol)
- FC1CN([S])CCO1: FC1CN([S-])CCO1 | 38.0